Molecules relaxed and distorted, computed positions (bohr). Atoms in the order of the SMILES, hydrogens last

FC/C(=C\C(F)F)C1CC1

0.0118 hartree higher:
atom  x (bohr)  y (bohr)  z (bohr)
F1    4.544     -2.229    -1.172
C2    1.952     -2.660    -1.109
C3    0.675     -0.476    0.167
C4    -0.851    -0.718    2.162
C5    -1.512    -3.124    3.457
F6    -1.550    -2.730    5.995
F7    -3.894    -3.864    2.797
C8    0.980     1.951     -1.044
C9    -0.511    2.810     -3.221
C10   -0.531    4.225     -0.757
H11   1.312     -2.799    -3.064
H12   1.648     -4.458    -0.169
H13   -1.758    0.927     2.973
H14   -0.248    -4.700    3.091
H15   3.165     2.396     -1.326
H16   -2.129    1.633     -3.622
H17   0.358     3.685     -4.844
H18   -2.187    4.027     0.414
H19   0.338     6.067     -0.704

Relaxed:
atom  x (bohr)  y (bohr)  z (bohr)
F1    4.544     -2.229    -1.172
C2    1.952     -2.660    -1.109
C3    0.675     -0.476    0.167
C4    -0.851    -0.718    2.162
C5    -1.512    -3.124    3.457
F6    -1.550    -2.730    5.995
F7    -3.894    -3.864    2.797
C8    1.178     1.992     -1.069
C9    -0.511    2.810     -3.221
C10   -0.531    4.225     -0.757
H11   1.312     -2.799    -3.064
H12   1.648     -4.458    -0.169
H13   -1.758    0.927     2.973
H14   -0.248    -4.700    3.091
H15   3.165     2.396     -1.326
H16   -2.129    1.633     -3.622
H17   0.358     3.685     -4.844
H18   -2.187    4.027     0.414
H19   0.338     6.067     -0.704

C=C/N=C/C=C/c1ccc([N+](=O)[O-])cc1

0.0162 hartree higher:
atom  x (bohr)  y (bohr)  z (bohr)
C1    -9.673    -3.118    5.334
C2    -8.004    -3.517    3.605
N3    -5.941    -1.813    3.342
C4    -4.338    -2.366    1.612
C5    -2.120    -0.802    1.203
C6    -0.462    -1.242    -0.721
C7    1.741     0.195     -1.279
C8    2.404     2.356     0.049
C9    4.636     3.777     -0.545
C10   6.109     2.894     -2.544
N11   8.439     4.291     -3.167
O12   9.643     3.535     -4.925
O13   8.869     6.220     -2.019
C14   5.576     0.667     -3.944
C15   3.350     -0.531    -3.282
H16   -9.623    -1.542    6.552
H17   -11.292   -4.405    5.524
H18   -8.036    -5.098    2.290
H19   -4.529    -4.037    0.298
H20   -2.042    0.844     2.333
H21   -0.710    -2.951    -1.845
H22   1.301     3.120     1.582
H23   5.089     5.462     0.355
H24   6.786     0.128     -5.439
H25   2.959     -2.300    -4.248

Relaxed:
atom  x (bohr)  y (bohr)  z (bohr)
C1    -9.726    -3.137    5.334
C2    -7.970    -3.504    3.559
N3    -5.948    -1.833    3.286
C4    -4.333    -2.352    1.550
C5    -2.167    -0.744    1.121
C6    -0.452    -1.264    -0.680
C7    1.800     0.220     -1.278
C8    2.447     2.430     0.030
C9    4.595     3.781     -0.596
C10   6.107     2.909     -2.556
N11   8.387     4.334     -3.225
O12   9.664     3.547     -4.982
O13   8.869     6.223     -1.986
C14   5.535     0.735     -3.894
C15   3.376     -0.597    -3.238
H16   -9.599    -1.531    6.587
H17   -11.282   -4.439    5.544
H18   -8.069    -5.114    2.280
H19   -4.536    -4.024    0.346
H20   -2.017    0.893     2.335
H21   -0.731    -2.944    -1.825
H22   1.266     3.104     1.552
H23   5.117     5.483     0.395
H24   6.762     0.122     -5.402
H25   2.898     -2.302    -4.259

CN(C)/C=N/O

Relaxed:
atom  x (bohr)  y (bohr)  z (bohr)
C1    2.854     1.528     -0.906
N2    0.529     0.890     0.395
C3    0.859     -0.564    2.692
C4    -1.466    0.226     -1.119
N5    -3.132    -1.380    -0.412
O6    -5.067    -1.484    -2.267
H7    3.896     -0.153    -1.522
H8    4.058     2.618     0.354
H9    2.427     2.676     -2.556
H10   2.284     0.354     3.852
H11   -0.921    -0.638    3.711
H12   1.451     -2.506    2.293
H13   -1.605    1.186     -2.926
H14   -6.167    -2.752    -1.586

0.1023 hartree higher:
atom  x (bohr)  y (bohr)  z (bohr)
C1    2.694     1.604     -0.743
N2    0.424     1.079     0.258
C3    1.065     -0.674    2.794
C4    -1.511    0.611     -1.125
N5    -3.330    -1.111    -0.359
O6    -5.176    -1.528    -2.273
H7    3.803     -0.154    -1.141
H8    4.110     2.414     0.178
H9    2.563     2.777     -2.599
H10   2.200     0.426     3.894
H11   -1.212    -0.662    3.754
H12   1.532     -2.494    2.110
H13   -1.727    1.263     -2.903
H14   -6.144    -2.803    -1.341